Computed reaction enthalpies from bond strengths (isolated molecules, 298.15 K, bond dissociation enthalpies in kcal/mol, ±0.5 kcal/mol)

CC(CCC(N)=O)C(=O)O + chloromethane, CCl -> methane, C + CC(CC(Cl)C(N)=O)C(=O)O: ΔH -4.0 kcal/mol
  broken: H-C in CC(CCC(N)=O)C(=O)O 96.1, C-Cl in chloromethane, CCl 83.6
  formed: H-C in methane, C 104.7, C-Cl in CC(CC(Cl)C(N)=O)C(=O)O 79.0